Bond strengths, computed (gas phase, 298.15 K, some bonds left out, ±2 kJ/mol):

COC(=O)CNCC1CC1

bond,radicals formed,bond dissociation enthalpy (kJ/mol)
C-N,[CH2]C(=O)OC + [NH]CC1CC1,333
C-H,COC(=O)[CH]NCC1CC1 + hydrogen atom ([H]),334
C-N,COC(=O)C[NH] + [CH2]C1CC1,339
C-C,CO[C]=O + [CH2]NCC1CC1,361
C-H,COC(=O)CN[CH]C1CC1 + hydrogen atom ([H]),386
C-C,[CH2]NCC(=O)OC + [CH]1CC1,386
N-H,COC(=O)C[N]CC1CC1 + hydrogen atom ([H]),411
C-H,[CH2]OC(=O)CNCC1CC1 + hydrogen atom ([H]),416
C-O,methoxy radical (C[O]) + O=[C]CNCC1CC1,417
C-H,COC(=O)CNC[C]1CC1 + hydrogen atom ([H]),450
C-H,COC(=O)CNCC1[CH]C1 + hydrogen atom ([H]),457

COC(=O)CNCC=O

bond,radicals formed,bond dissociation enthalpy (kJ/mol)
C-N,COC(=O)C[NH] + [CH2]C=O,317
C-C,[CH2]NCC(=O)OC + formyl radical ([CH]=O),318
C-H,COC(=O)CN[CH]C=O + hydrogen atom ([H]),318
C-N,[CH2]C(=O)OC + [NH]CC=O,330
C-H,COC(=O)[CH]NCC=O + hydrogen atom ([H]),338
C-C,CO[C]=O + [CH2]NCC=O,358
C-H,COC(=O)CNC[C]=O + hydrogen atom ([H]),373
N-H,COC(=O)C[N]CC=O + hydrogen atom ([H]),410
C-H,[CH2]OC(=O)CNCC=O + hydrogen atom ([H]),417
C-O,methoxy radical (C[O]) + O=[C]CNCC=O,417

COC(=O)CNCCO

bond,radicals formed,bond dissociation enthalpy (kJ/mol)
C-N,[CH2]C(=O)OC + [NH]CCO,334
C-H,COC(=O)[CH]NCCO + hydrogen atom ([H]),341
C-C,[CH2]NCC(=O)OC + [CH2]O,343
C-N,COC(=O)C[NH] + [CH2]CO,359
C-C,CO[C]=O + [CH2]NCCO,363
C-H,COC(=O)CN[CH]CO + hydrogen atom ([H]),391
C-H,COC(=O)CNC[CH]O + hydrogen atom ([H]),393
C-O,[CH2]CNCC(=O)OC + hydroxyl radical ([OH]),405
N-H,COC(=O)C[N]CCO + hydrogen atom ([H]),412
C-H,[CH2]OC(=O)CNCCO + hydrogen atom ([H]),418
C-O,methoxy radical (C[O]) + O=[C]CNCCO,420
O-H,COC(=O)CNCC[O] + hydrogen atom ([H]),456

COC(=O)CNCCl

bond,radicals formed,bond dissociation enthalpy (kJ/mol)
C-Cl,[CH2]NCC(=O)OC + chlorine atom ([Cl]),342
C-N,[CH2]C(=O)OC + [NH]CCl,347
C-H,COC(=O)[CH]NCCl + hydrogen atom ([H]),348
C-N,COC(=O)C[NH] + [CH2]Cl,361
C-C,CO[C]=O + [CH2]NCCl,366
C-O,methyl radical ([CH3]) + [O]C(=O)CNCCl,377
C-H,COC(=O)CN[CH]Cl + hydrogen atom ([H]),401
C-H,[CH2]OC(=O)CNCCl + hydrogen atom ([H]),418
N-H,COC(=O)C[N]CCl + hydrogen atom ([H]),423
C-O,methoxy radical (C[O]) + O=[C]CNCCl,425

COC(=O)CNCF

bond,radicals formed,bond dissociation enthalpy (kJ/mol)
C-N,[CH2]C(=O)OC + [NH]CF,340
C-H,COC(=O)[CH]NCF + hydrogen atom ([H]),344
C-C,CO[C]=O + [CH2]NCF,364
C-N,COC(=O)C[NH] + [CH2]F,382
C-H,COC(=O)CN[CH]F + hydrogen atom ([H]),411
C-H,[CH2]OC(=O)CNCF + hydrogen atom ([H]),416
C-O,methoxy radical (C[O]) + O=[C]CNCF,420
N-H,COC(=O)C[N]CF + hydrogen atom ([H]),426
C-F,[CH2]NCC(=O)OC + fluorine atom ([F]),467

COC(=O)CNCN

bond,radicals formed,bond dissociation enthalpy (kJ/mol)
C-N,[CH2]C(=O)OC + [NH]CN,329
C-N,COC(=O)C[NH] + [CH2]N,330
C-H,COC(=O)[CH]NCN + hydrogen atom ([H]),332
C-N,[CH2]NCC(=O)OC + amino radical ([NH2]),341
C-C,CO[C]=O + [CH2]NCN,362
C-H,COC(=O)CN[CH]N + hydrogen atom ([H]),383
N-H,COC(=O)C[N]CN + hydrogen atom ([H]),407
C-H,[CH2]OC(=O)CNCN + hydrogen atom ([H]),416
C-O,methoxy radical (C[O]) + NCNC[C]=O,417
N-H,COC(=O)CNC[NH] + hydrogen atom ([H]),421

COC(=O)CNCNC(C)=O

bond,radicals formed,bond dissociation enthalpy (kJ/mol)
C-H,COC(=O)[CH]NCNC(C)=O + hydrogen atom ([H]),336
C-N,COC(=O)C[NH] + [CH2]NC(C)=O,338
C-N,[CH2]C(=O)OC + CC(=O)NC[NH],341
C-C,COC(=O)CNCN[C]=O + methyl radical ([CH3]),370
C-N,[CH2]NCC(=O)OC + CC([NH])=O,387
C-H,COC(=O)CN[CH]NC(C)=O + hydrogen atom ([H]),397
C-N,COC(=O)CNC[NH] + acetyl radical (C[C]=O),411
C-H,[CH2]C(=O)NCNCC(=O)OC + hydrogen atom ([H]),412
N-H,COC(=O)C[N]CNC(C)=O + hydrogen atom ([H]),415
C-O,methoxy radical (C[O]) + CC(=O)NCNC[C]=O,420
N-H,COC(=O)CNC[N]C(C)=O + hydrogen atom ([H]),460

COC(=O)CNCc1ccccc1

bond,radicals formed,bond dissociation enthalpy (kJ/mol)
C-N,COC(=O)C[NH] + benzyl radical ([CH2]c1ccccc1),298
C-N,[CH2]C(=O)OC + [NH]Cc1ccccc1,335
C-H,COC(=O)[CH]NCc1ccccc1 + hydrogen atom ([H]),339
C-H,COC(=O)CN[CH]c1ccccc1 + hydrogen atom ([H]),349
C-C,CO[C]=O + [CH2]NCc1ccccc1,363
C-C,[CH2]NCC(=O)OC + phenyl radical ([c]1ccccc1),401
N-H,COC(=O)C[N]Cc1ccccc1 + hydrogen atom ([H]),411
C-H,[CH2]OC(=O)CNCc1ccccc1 + hydrogen atom ([H]),416
C-O,methoxy radical (C[O]) + O=[C]CNCc1ccccc1,417
C-H,COC(=O)CNCc1c[c]ccc1 + hydrogen atom ([H]),470
C-H,COC(=O)CNCc1cc[c]cc1 + hydrogen atom ([H]),472
C-H,COC(=O)CNCc1[c]cccc1 + hydrogen atom ([H]),475